Reaction thermochemistry (computed, isolated molecules, 298.15 K, ±0.8 kcal/mol)

reaction: type | ΔH (kcal/mol)
- CC(=O)ON1CC(C(C)(C)C)CC1=O + C → CC(=O)ON1CC(C)CC1=O + CC(C)C: exchange of groups with methane | 2.9
- CC(=O)ON1CC(C(C)(C)C)CC1=O + ClCl → CC(C)(C)C1CC(=O)N(OC(=O)CCl)C1 + Cl: chlorination of a saturated carbon | -21.7
- CC(=O)ON1CC(C(C)(C)C)CC1=O + ClCl → CC(=O)ON1CC(C(C)(C)C)C(Cl)C1=O + Cl: chlorination of a saturated carbon | -25.9
- CC(=O)ON1CC(C(C)(C)C)CC1=O + C → CC + CC(C)(C)C1CC(=O)N(OC=O)C1: exchange of groups with methane | 11.3
- CC(=O)ON1CC(C(C)=O)CC1=O + O → CC(=O)ON1CC(C(C)(O)O)CC1=O: hydration of the carbonyl group | -7.3
- CC(=O)ON1CC(C(C)=O)CC1=O + CN → CN=C(C)C1CC(=O)N(OC(C)=O)C1 + O: imine formation with methylamine | -2.7
- CC(=O)ON1CC(C(C)=O)CC1=O + NO → CC(=O)ON1CC(C(C)=NO)CC1=O + O: oxime formation | -11.3
- CC(=O)ON1CC(C(C)=O)CC1=O + CO → COC(C)(O)C1CC(=O)N(OC(C)=O)C1: addition of methanol to the carbonyl group | -10.8
- CC(=O)ON1CC(C(C)=O)CC1=O + ClCl → CC(=O)ON1CC(C(=O)CCl)CC1=O + Cl: chlorination of a saturated carbon | -25.5
- CC(=O)ON1CC(C(C)=O)CC1=O + C → CC(=O)ON1CC(C)CC1=O + CC=O: exchange of groups with methane | 6.3
- CC(=O)ON1CC(C(C)=O)CC1=O + C#N → CC(=O)ON1CC(C(C)(O)C#N)CC1=O: addition of hydrogen cyanide to the carbonyl group | -10.8
- CC(=O)ON1CC(C(C)=O)CC1=O + [H][H] → CC(=O)ON1CC(C(C)O)CC1=O: hydrogenation of the C=O bond | -15.4
- CC(=O)ON1CC(C(N)=O)CC1=O + C → CC(=O)ON1CC(C)CC1=O + NC=O: exchange of groups with methane | 8.2
- CC(=O)ON1CC(C(N)=O)CC1=O + ClCl → CC(=O)ON1CC(C(N)=O)C(Cl)C1=O + Cl: chlorination of a saturated carbon | -25.8
- CC(=O)ON1CC(C(N)=O)CC1=O + O → CC(=O)ON1CC(C(=O)O)CC1=O + N: hydrolysis of the C(=O)-N bond | 4.2
- CC(=O)ON1CC(C(N)=O)CC1=O + ClCl → CC(=O)ON1CC(Cl)(C(N)=O)CC1=O + Cl: chlorination of a saturated carbon | -26.0
- CC(=O)ON1CC(C=O)CC1=O + CN → CN=CC1CC(=O)N(OC(C)=O)C1 + O: imine formation with methylamine | -4.6
- CC(=O)ON1CC(C=O)CC1=O + ClCl → O=CC1CC(=O)N(OC(=O)CCl)C1 + Cl: chlorination of a saturated carbon | -20.2
- CC(=O)ON1CC(C=O)CC1=O + OO → CC(=O)ON1CC(C(=O)O)CC1=O + O: oxidation of the C(=O)-H group with hydrogen peroxide | -86.9
- CC(=O)ON1CC(C=O)CC1=O + O → CC(=O)ON1CC(C(O)O)CC1=O: hydration of the carbonyl group | -7.2
- CC(=O)ON1CC(C=O)CC1=O + ClCl → CC(=O)ON1C(=O)CC(C=O)C1Cl + Cl: chlorination of a saturated carbon | -29.5
- CC(=O)ON1CC(C=O)CC1=O + C → C=O + CC(=O)ON1CC(C)CC1=O: exchange of groups with methane | 8.5
- CC(=O)ON1CC(C=O)CC1=O + [H][H] → CC(=O)ON1CC(CO)CC1=O: hydrogenation of the C=O bond | -18.0
- CC(=O)ON1CC(C=O)CC1=O + C → CC + O=CON1CC(C=O)CC1=O: exchange of groups with methane | 12.5
- CC(=O)ON1CC(CN)CC1=O + ClCl → CC(=O)ON1CC(C(N)Cl)CC1=O + Cl: chlorination of a saturated carbon | -36.9
- CC(=O)ON1CC(CN)CC1=O + ClCl → CC(=O)ON1CC(CN)C(Cl)C1=O + Cl: chlorination of a saturated carbon | -26.6
- CC(=O)ON1CC(CN)CC1=O + C → CC + NCC1CC(=O)N(OC=O)C1: exchange of groups with methane | 11.4
- CC(=O)ON1CC(CO)CC1=O + C → CC + O=CON1CC(CO)CC1=O: exchange of groups with methane | 11.7
- CC(=O)ON1CC(CO)CC1=O + ClCl → CC(=O)ON1C(=O)CC(CO)C1Cl + Cl: chlorination of a saturated carbon | -31.7
- CC(=O)ON1CC(CO)CC1=O + ClCl → CC(=O)ON1CC(CO)C(Cl)C1=O + Cl: chlorination of a saturated carbon | -26.3
- CC(=O)ON1CC(CO)CC1=O → C=C1CC(=O)N(OC(C)=O)C1 + O: loss of water | 9.9
- CC(=O)ON1CC(CO)CC1=O → CC(=O)ON1CC(C=O)CC1=O + [H][H]: loss of hydrogen from the alcohol | 18.0
- CC(=O)ON1CC(Cc2ccccc2)CC1=O + ClCl → CC(=O)ON1CC(Cc2ccc(Cl)cc2)CC1=O + Cl: chlorination of the aromatic ring | -29.5
- CC(=O)ON1CC(Cc2ccccc2)CC1=O + C → CC(=O)ON1CC(C)CC1=O + Cc1ccccc1: exchange of groups with methane | 2.5
- CC(=O)ON1CC(Cc2ccccc2)CC1=O + O[N+](=O)[O-] → CC(=O)ON1CC(Cc2ccccc2[N+](=O)[O-])CC1=O + O: nitration of the aromatic ring with nitric acid | -28.9
- CC(=O)ON1CC(Cc2ccccc2)CC1=O + ClCl → CC(=O)ON1CC(Cl)(Cc2ccccc2)CC1=O + Cl: chlorination of a saturated carbon | -30.3
- CC(=O)ON1CC(Cc2ccccc2)CC1=O + O[N+](=O)[O-] → CC(=O)ON1CC(Cc2cccc([N+](=O)[O-])c2)CC1=O + O: nitration of the aromatic ring with nitric acid | -30.1
- CC(=O)ON1CC(Cc2ccccc2)CC1=O + ClCl → CC(=O)ON1CC(Cc2ccccc2)C(Cl)C1=O + Cl: chlorination of a saturated carbon | -25.8
- CC(=O)ON1CC(Cc2ccccc2)CC1=O + ClCl → CC(=O)ON1CC(Cc2cccc(Cl)c2)CC1=O + Cl: chlorination of the aromatic ring | -29.8
- CC(=O)ON1CC(F)CC1=O + ClCl → CC(=O)ON1CC(F)(Cl)CC1=O + Cl: chlorination of a saturated carbon | -29.4
- CC(=O)ON1CC(F)CC1=O + C → CC + O=CON1CC(F)CC1=O: exchange of groups with methane | 11.3
- CC(=O)ON1CC(F)CC1=O + ClCl → CC(=O)ON1C(=O)CC(F)C1Cl + Cl: chlorination of a saturated carbon | -28.4